Electron affinities of radicals (calculated, gas phase, 298.15 K, ±0.5 kcal/mol)

{"radical": "[C]#Cn1ccc(Cl)c1", "anion": "[C-]#Cn1ccc(Cl)c1", "electron_affinity_kcal_per_mol": 74.3}
{"radical": "[CH2]C(=O)C#CCC(C)(C)C", "anion": "[CH2-]C(=O)C#CCC(C)(C)C", "electron_affinity_kcal_per_mol": 48.2}
{"radical": "O=CC1=N[N]C(Br)=C1", "anion": "O=Cc1cc(Br)[n-]n1", "electron_affinity_kcal_per_mol": 91.0}
{"radical": "CC[N]C(=O)NCC(=O)OC", "anion": "CC[N-]C(=O)NCC(=O)OC", "electron_affinity_kcal_per_mol": 58.5}
{"radical": "CCNC(=O)[N]CC(=O)OC", "anion": "CCNC(=O)[N-]CC(=O)OC", "electron_affinity_kcal_per_mol": 62.2}
{"radical": "CCNC(=O)N[CH]C(=O)OC", "anion": "CCNC(=O)N[CH-]C(=O)OC", "electron_affinity_kcal_per_mol": 32.6}
{"radical": "Cc1nc(N(C)C2CC(Cl)C([N]N)CS2)c2cncc(N)c2n1", "anion": "Cc1nc(N(C)C2CC(Cl)C([N-]N)CS2)c2cncc(N)c2n1", "electron_affinity_kcal_per_mol": 23.2}
{"radical": "Cc1nc(N(C)C2CC(Cl)C(N[NH])CS2)c2cncc(N)c2n1", "anion": "Cc1nc(N(C)C2CC(Cl)C(N[NH-])CS2)c2cncc(N)c2n1", "electron_affinity_kcal_per_mol": 17.4}
{"radical": "Cc1nc(N(C)C2CC(Cl)C(NN)CS2)c2cncc([NH])c2n1", "anion": "Cc1nc(N(C)C2CC(Cl)C(NN)CS2)c2cncc([NH-])c2n1", "electron_affinity_kcal_per_mol": 51.4}
{"radical": "[NH]C(=O)C(C=O)Cc1cccs1", "anion": "[NH-]C(=O)C(C=O)Cc1cccs1", "electron_affinity_kcal_per_mol": 78.8}
{"radical": "NC(=O)[C](C=O)Cc1cccs1", "anion": "NC(=O)[C-](C=O)Cc1cccs1", "electron_affinity_kcal_per_mol": 66.8}
{"radical": "CC(C)CC(C)[CH]C(N)=O", "anion": "CC(C)CC(C)[CH-]C(N)=O", "electron_affinity_kcal_per_mol": 33.9}
{"radical": "CC(C)CC(C)CC([NH])=O", "anion": "CC(C)CC(C)CC([NH-])=O", "electron_affinity_kcal_per_mol": 66.3}